Isomers, computed (isolated molecules, 298.15 K)

**C5H11N3O3 (±0.5 kcal/mol)**

isomer: ΔH relative to the lowest isomer listed (kcal/mol)
CC(=O)NCNC(=O)NCO: 0.0
CC(=O)NCOC(=O)NCN: 3.2
CC(=O)NNC(=O)NCCO: 25.0
CN(CCN)C(=O)C[N+](=O)[O-]: 92.8

**C12H13NO5 (±0.8 kcal/mol)**

COC(=O)c1cccc(NC(=O)COC(C)=O)c1: 0.0
COC(=O)CC(=O)Nc1cccc(C(=O)OC)c1: 0.4

**C5H6F4O2 (±0.5 kcal/mol)**

O=C(O)[C@H](CCF)C(F)(F)F: 0.0
CC(=O)C[C@H](F)OC(F)(F)F: 10.2
O=CC[C@H](CF)OC(F)(F)F: 22.6
O/C(=C\OC(F)(F)F)CCF: 28.5

**C10H17NS (±0.2 kcal/mol)**

C1C[C@H]2CN[C@H]3SCC[C@H]3[C@@H]2C1: 0.0
C1C[C@H]2CN[C@H]3SCC[C@@H]3[C@H]2C1: 2.9
C1C[C@H]2CN[C@@H]3SCC[C@H]3[C@@H]2C1: 2.9
C1C[C@H]2CN[C@H]3SCC[C@@H]3[C@@H]2C1: 13.4

**C5H8N2O4 (±0.2 kcal/mol)**

CO/C(CC=O)=N/C[N+](=O)[O-]: 0.0
CO/C(CC=O)=N\C[N+](=O)[O-]: 4.0

**C4H6F2N2 (±0.4 kcal/mol)**

N#CC[C@H](N)C(F)F: 0.0
C[C@](N)(C#N)C(F)F: 1.9
FC(F)[C@H]1CCN=N1: 23.4

**C7H11NO3 (±0.2 kcal/mol)**

O=C(O)[C@H]1CCC[C@@H]1/C=N/O: 0.0
O=C(O)[C@H]1CCC[C@@H]1/C=N\O: 0.2
O=C(O)[C@H]1CCC[C@H]1/C=N\O: 0.8
O=C(O)[C@H]1CCC[C@H]1/C=N/O: 0.8

**C11H12N2O4 (±0.7 kcal/mol)**

Nc1ccc(CC(=O)O/N=C/CC(=O)O)cc1: 0.0
CCCC(=O)O/N=C/c1ccc([N+](=O)[O-])cc1: 74.9
N=C(C[C@H]1CO1)OCc1ccc([N+](=O)[O-])cc1: 81.6